Bond lengths and angles, calculated (gas phase, atoms numbered as in the SMILES, hydrogens last):

**N#CCCC(O)(O)C#N**

{"bond": "N1#C2", "length_angstrom": 1.157}
{"bond": "C2-C3", "length_angstrom": 1.463}
{"bond": "C3-C4", "length_angstrom": 1.530}
{"bond": "C4-C5", "length_angstrom": 1.532}
{"bond": "C5-O6", "length_angstrom": 1.400}
{"bond": "C5-O7", "length_angstrom": 1.393}
{"bond": "C5-C8", "length_angstrom": 1.489}
{"bond": "C8#N9", "length_angstrom": 1.155}
{"bond": "C3-H10", "length_angstrom": 1.088}
{"bond": "C3-H11", "length_angstrom": 1.088}
{"bond": "C4-H12", "length_angstrom": 1.088}
{"bond": "C4-H13", "length_angstrom": 1.088}
{"bond": "O6-H14", "length_angstrom": 0.962}
{"bond": "O7-H15", "length_angstrom": 0.966}

{"angle": "N1-C2-C3", "value_degrees": 175.9}
{"angle": "C2-C3-C4", "value_degrees": 112.3}
{"angle": "C3-C4-C5", "value_degrees": 113.5}
{"angle": "C4-C5-O6", "value_degrees": 106.6}
{"angle": "C4-C5-O7", "value_degrees": 114.4}
{"angle": "C4-C5-C8", "value_degrees": 108.6}
{"angle": "O6-C5-O7", "value_degrees": 112.2}
{"angle": "O6-C5-C8", "value_degrees": 110.2}
{"angle": "O7-C5-C8", "value_degrees": 104.8}
{"angle": "C5-C8-N9", "value_degrees": 177.2}

**N#Cc1ccc([C@@](O)(C#N)CC2CC2)cc1**

{"bond": "N1#C2", "length_angstrom": 1.158}
{"bond": "C2-C3", "length_angstrom": 1.435}
{"bond": "C3:C4", "length_angstrom": 1.396}
{"bond": "C4:C5", "length_angstrom": 1.386}
{"bond": "C5:C6", "length_angstrom": 1.394}
{"bond": "C6-C7", "length_angstrom": 1.517}
{"bond": "C7-O8", "length_angstrom": 1.410}
{"bond": "C7-C9", "length_angstrom": 1.486}
{"bond": "C9#N10", "length_angstrom": 1.156}
{"bond": "C7-C11", "length_angstrom": 1.541}
{"bond": "C11-C12", "length_angstrom": 1.504}
{"bond": "C12-C13", "length_angstrom": 1.514}
{"bond": "C13-C14", "length_angstrom": 1.502}
{"bond": "C6:C15", "length_angstrom": 1.392}
{"bond": "C15:C16", "length_angstrom": 1.388}
{"bond": "C16:C3", "length_angstrom": 1.395}
{"bond": "C14-C12", "length_angstrom": 1.498}
{"bond": "C4-H17", "length_angstrom": 1.080}
{"bond": "C5-H18", "length_angstrom": 1.082}
{"bond": "O8-H19", "length_angstrom": 0.963}
{"bond": "C11-H20", "length_angstrom": 1.092}
{"bond": "C11-H21", "length_angstrom": 1.091}
{"bond": "C12-H22", "length_angstrom": 1.082}
{"bond": "C13-H23", "length_angstrom": 1.079}
{"bond": "C13-H24", "length_angstrom": 1.081}
{"bond": "C14-H25", "length_angstrom": 1.078}
{"bond": "C14-H26", "length_angstrom": 1.080}
{"bond": "C15-H27", "length_angstrom": 1.079}
{"bond": "C16-H28", "length_angstrom": 1.080}

{"angle": "N1-C2-C3", "value_degrees": 179.8}
{"angle": "C2-C3-C4", "value_degrees": 119.9}
{"angle": "C2-C3-C16", "value_degrees": 119.9}
{"angle": "C4-C3-C16", "value_degrees": 120.2}
{"angle": "C3-C4-C5", "value_degrees": 119.6}
{"angle": "C4-C5-C6", "value_degrees": 120.3}
{"angle": "C5-C6-C7", "value_degrees": 120.3}
{"angle": "C5-C6-C15", "value_degrees": 119.9}
{"angle": "C7-C6-C15", "value_degrees": 119.7}
{"angle": "C6-C7-O8", "value_degrees": 108.4}
{"angle": "C6-C7-C9", "value_degrees": 109.7}
{"angle": "C6-C7-C11", "value_degrees": 109.9}
{"angle": "O8-C7-C9", "value_degrees": 109.5}
{"angle": "O8-C7-C11", "value_degrees": 111.0}

**N#Cc1ccc([C@@](O)(C#N)CC2CCC2)cc1**

{"bond": "N1#C2", "length_angstrom": 1.158}
{"bond": "C2-C3", "length_angstrom": 1.435}
{"bond": "C3:C4", "length_angstrom": 1.397}
{"bond": "C4:C5", "length_angstrom": 1.385}
{"bond": "C5:C6", "length_angstrom": 1.396}
{"bond": "C6-C7", "length_angstrom": 1.522}
{"bond": "C7-O8", "length_angstrom": 1.418}
{"bond": "C7-C9", "length_angstrom": 1.482}
{"bond": "C9#N10", "length_angstrom": 1.156}
{"bond": "C7-C11", "length_angstrom": 1.533}
{"bond": "C11-C12", "length_angstrom": 1.514}
{"bond": "C12-C13", "length_angstrom": 1.550}
{"bond": "C13-C14", "length_angstrom": 1.543}
{"bond": "C14-C15", "length_angstrom": 1.543}
{"bond": "C6:C16", "length_angstrom": 1.391}
{"bond": "C16:C17", "length_angstrom": 1.389}
{"bond": "C17:C3", "length_angstrom": 1.393}
{"bond": "C15-C12", "length_angstrom": 1.545}
{"bond": "C4-H18", "length_angstrom": 1.080}
{"bond": "C5-H19", "length_angstrom": 1.081}
{"bond": "O8-H20", "length_angstrom": 0.962}
{"bond": "C11-H21", "length_angstrom": 1.092}
{"bond": "C11-H22", "length_angstrom": 1.092}
{"bond": "C12-H23", "length_angstrom": 1.093}
{"bond": "C13-H24", "length_angstrom": 1.087}
{"bond": "C13-H25", "length_angstrom": 1.091}
{"bond": "C14-H26", "length_angstrom": 1.089}
{"bond": "C14-H27", "length_angstrom": 1.087}
{"bond": "C15-H28", "length_angstrom": 1.091}
{"bond": "C15-H29", "length_angstrom": 1.087}
{"bond": "C16-H30", "length_angstrom": 1.081}
{"bond": "C17-H31", "length_angstrom": 1.080}

{"angle": "N1-C2-C3", "value_degrees": 179.9}
{"angle": "C2-C3-C4", "value_degrees": 119.9}
{"angle": "C2-C3-C17", "value_degrees": 119.9}
{"angle": "C4-C3-C17", "value_degrees": 120.2}
{"angle": "C3-C4-C5", "value_degrees": 119.6}
{"angle": "C4-C5-C6", "value_degrees": 120.4}
{"angle": "C5-C6-C7", "value_degrees": 117.7}
{"angle": "C5-C6-C16", "value_degrees": 119.6}
{"angle": "C7-C6-C16", "value_degrees": 122.6}
{"angle": "C6-C7-O8", "value_degrees": 111.1}
{"angle": "C6-C7-C9", "value_degrees": 110.4}
{"angle": "C6-C7-C11", "value_degrees": 111.7}
{"angle": "O8-C7-C9", "value_degrees": 109.3}
{"angle": "O8-C7-C11", "value_degrees": 105.5}

**N#Cc1ccc([C@@](O)(C#N)CCCl)cc1**

{"bond": "N1#C2", "length_angstrom": 1.158}
{"bond": "C2-C3", "length_angstrom": 1.435}
{"bond": "C3:C4", "length_angstrom": 1.396}
{"bond": "C4:C5", "length_angstrom": 1.385}
{"bond": "C5:C6", "length_angstrom": 1.394}
{"bond": "C6-C7", "length_angstrom": 1.521}
{"bond": "C7-O8", "length_angstrom": 1.406}
{"bond": "C7-C9", "length_angstrom": 1.486}
{"bond": "C9#N10", "length_angstrom": 1.156}
{"bond": "C7-C11", "length_angstrom": 1.543}
{"bond": "C11-C12", "length_angstrom": 1.515}
{"bond": "C12-Cl13", "length_angstrom": 1.795}
{"bond": "C6:C14", "length_angstrom": 1.391}
{"bond": "C14:C15", "length_angstrom": 1.389}
{"bond": "C15:C3", "length_angstrom": 1.394}
{"bond": "C4-H16", "length_angstrom": 1.080}
{"bond": "C5-H17", "length_angstrom": 1.082}
{"bond": "O8-H18", "length_angstrom": 0.964}
{"bond": "C11-H19", "length_angstrom": 1.090}
{"bond": "C11-H20", "length_angstrom": 1.092}
{"bond": "C12-H21", "length_angstrom": 1.085}
{"bond": "C12-H22", "length_angstrom": 1.087}
{"bond": "C14-H23", "length_angstrom": 1.078}
{"bond": "C15-H24", "length_angstrom": 1.080}

{"angle": "N1-C2-C3", "value_degrees": 179.8}
{"angle": "C2-C3-C4", "value_degrees": 119.8}
{"angle": "C2-C3-C15", "value_degrees": 120.0}
{"angle": "C4-C3-C15", "value_degrees": 120.2}
{"angle": "C3-C4-C5", "value_degrees": 119.6}
{"angle": "C4-C5-C6", "value_degrees": 120.4}
{"angle": "C5-C6-C7", "value_degrees": 120.2}
{"angle": "C5-C6-C14", "value_degrees": 119.9}
{"angle": "C7-C6-C14", "value_degrees": 119.8}
{"angle": "C6-C7-O8", "value_degrees": 107.8}
{"angle": "C6-C7-C9", "value_degrees": 109.3}
{"angle": "C6-C7-C11", "value_degrees": 108.9}
{"angle": "O8-C7-C9", "value_degrees": 110.0}
{"angle": "O8-C7-C11", "value_degrees": 112.4}

**N#Cc1ccc([C@@](O)(C#N)Cc2ccco2)cc1**

{"bond": "N1#C2", "length_angstrom": 1.158}
{"bond": "C2-C3", "length_angstrom": 1.435}
{"bond": "C3:C4", "length_angstrom": 1.396}
{"bond": "C4:C5", "length_angstrom": 1.386}
{"bond": "C5:C6", "length_angstrom": 1.393}
{"bond": "C6-C7", "length_angstrom": 1.519}
{"bond": "C7-O8", "length_angstrom": 1.407}
{"bond": "C7-C9", "length_angstrom": 1.485}
{"bond": "C9#N10", "length_angstrom": 1.156}
{"bond": "C7-C11", "length_angstrom": 1.548}
{"bond": "C11-C12", "length_angstrom": 1.483}
{"bond": "C12:C13", "length_angstrom": 1.354}
{"bond": "C13:C14", "length_angstrom": 1.433}
{"bond": "C14:C15", "length_angstrom": 1.352}
{"bond": "C15:O16", "length_angstrom": 1.366}
{"bond": "C6:C17", "length_angstrom": 1.392}
{"bond": "C17:C18", "length_angstrom": 1.388}
{"bond": "C18:C3", "length_angstrom": 1.395}
{"bond": "O16:C12", "length_angstrom": 1.372}
{"bond": "C4-H19", "length_angstrom": 1.080}
{"bond": "C5-H20", "length_angstrom": 1.082}
{"bond": "O8-H21", "length_angstrom": 0.964}
{"bond": "C11-H22", "length_angstrom": 1.091}
{"bond": "C11-H23", "length_angstrom": 1.089}
{"bond": "C13-H24", "length_angstrom": 1.075}
{"bond": "C14-H25", "length_angstrom": 1.075}
{"bond": "C15-H26", "length_angstrom": 1.074}
{"bond": "C17-H27", "length_angstrom": 1.079}
{"bond": "C18-H28", "length_angstrom": 1.080}

{"angle": "N1-C2-C3", "value_degrees": 179.7}
{"angle": "C2-C3-C4", "value_degrees": 119.9}
{"angle": "C2-C3-C18", "value_degrees": 119.9}
{"angle": "C4-C3-C18", "value_degrees": 120.2}
{"angle": "C3-C4-C5", "value_degrees": 119.6}
{"angle": "C4-C5-C6", "value_degrees": 120.3}
{"angle": "C5-C6-C7", "value_degrees": 120.6}
{"angle": "C5-C6-C17", "value_degrees": 119.9}
{"angle": "C7-C6-C17", "value_degrees": 119.4}
{"angle": "C6-C7-O8", "value_degrees": 108.2}
{"angle": "C6-C7-C9", "value_degrees": 109.9}
{"angle": "C6-C7-C11", "value_degrees": 109.1}
{"angle": "O8-C7-C9", "value_degrees": 110.1}
{"angle": "O8-C7-C11", "value_degrees": 111.1}

**N#Cc1ccc(CC(O)(C#N)C#N)cc1**

{"bond": "N1#C2", "length_angstrom": 1.158}
{"bond": "C2-C3", "length_angstrom": 1.435}
{"bond": "C3:C4", "length_angstrom": 1.395}
{"bond": "C4:C5", "length_angstrom": 1.387}
{"bond": "C5:C6", "length_angstrom": 1.395}
{"bond": "C6-C7", "length_angstrom": 1.502}
{"bond": "C7-C8", "length_angstrom": 1.539}
{"bond": "C8-O9", "length_angstrom": 1.405}
{"bond": "C8-C10", "length_angstrom": 1.482}
{"bond": "C10#N11", "length_angstrom": 1.156}
{"bond": "C8-C12", "length_angstrom": 1.482}
{"bond": "C12#N13", "length_angstrom": 1.156}
{"bond": "C6:C14", "length_angstrom": 1.395}
{"bond": "C14:C15", "length_angstrom": 1.387}
{"bond": "C15:C3", "length_angstrom": 1.395}
{"bond": "C4-H16", "length_angstrom": 1.080}
{"bond": "C5-H17", "length_angstrom": 1.082}
{"bond": "C7-H18", "length_angstrom": 1.089}
{"bond": "C7-H19", "length_angstrom": 1.089}
{"bond": "O9-H20", "length_angstrom": 0.962}
{"bond": "C14-H21", "length_angstrom": 1.082}
{"bond": "C15-H22", "length_angstrom": 1.080}

{"angle": "N1-C2-C3", "value_degrees": 179.9}
{"angle": "C2-C3-C4", "value_degrees": 119.9}
{"angle": "C2-C3-C15", "value_degrees": 119.8}
{"angle": "C4-C3-C15", "value_degrees": 120.3}
{"angle": "C3-C4-C5", "value_degrees": 119.6}
{"angle": "C4-C5-C6", "value_degrees": 120.6}
{"angle": "C5-C6-C7", "value_degrees": 120.3}
{"angle": "C5-C6-C14", "value_degrees": 119.3}
{"angle": "C7-C6-C14", "value_degrees": 120.4}
{"angle": "C6-C7-C8", "value_degrees": 113.7}
{"angle": "C7-C8-O9", "value_degrees": 106.1}
{"angle": "C7-C8-C10", "value_degrees": 110.2}
{"angle": "C7-C8-C12", "value_degrees": 110.2}
{"angle": "O9-C8-C10", "value_degrees": 110.7}